Computed proton affinities of COC1CCC(OC(C)=O)CC1 (gas phase, 298.15 K, machine-learned potential, ±0.5 kcal/mol)

ion formed: atom | proton affinity (kcal/mol)
- COC1CCC(OC(C)=[OH+])CC1: O | 201.9